Conformers of COC(=O)c1cc(NC(C)=O)on1, computed (gas phase, atoms numbered as in the SMILES, hydrogens last, from a machine-learned potential, ±0.4 kJ/mol):

{"conformer": "1", "shape": "C1-O2-C3-O4 0°; O2-C3-C5-C6 -180°; C6-C7-N8-C9 -1°; C7-N8-C9-C10 -179°", "delta_e_kj_per_mol": 0.0}
{"conformer": "2", "shape": "C1-O2-C3-O4 0°; O2-C3-C5-C6 -1°; C6-C7-N8-C9 1°; C7-N8-C9-C10 177°", "delta_e_kj_per_mol": 3.2}
{"conformer": "3", "shape": "C1-O2-C3-O4 0°; O2-C3-C5-C6 -180°; C6-C7-N8-C9 -1°; C7-N8-C9-C10 1°", "delta_e_kj_per_mol": 8.5}
{"conformer": "4", "shape": "C1-O2-C3-O4 0°; O2-C3-C5-C6 -180°; C6-C7-N8-C9 180°; C7-N8-C9-C10 0°", "delta_e_kj_per_mol": 12.7}